Calculated conformers (gas phase, atoms numbered as in the SMILES, hydrogens last, ±0.004 eV)

COc1n[nH]c(OCCO)n1

conformer: shape | relative energy (eV)
1: C1-O2-C3-N4 0°; N5-C6-O7-C8 170°; C6-O7-C8-C9 70°; O7-C8-C9-O10 -97°; C8-C9-O10-H20 52°; hydrogen bond O10-H···N11 1.93 Å | 0.000
2: C1-O2-C3-N4 -178°; N5-C6-O7-C8 -167°; C6-O7-C8-C9 -73°; O7-C8-C9-O10 94°; C8-C9-O10-H20 -48°; hydrogen bond O10-H···N11 1.90 Å | 0.066
3: C1-O2-C3-N4 0°; N5-C6-O7-C8 -180°; C6-O7-C8-C9 -180°; O7-C8-C9-O10 -64°; C8-C9-O10-H20 59° | 0.074
4: C1-O2-C3-N4 1°; N5-C6-O7-C8 -179°; C6-O7-C8-C9 -84°; O7-C8-C9-O10 -63°; C8-C9-O10-H20 62° | 0.075
5: C1-O2-C3-N4 1°; N5-C6-O7-C8 178°; C6-O7-C8-C9 -79°; O7-C8-C9-O10 -67°; C8-C9-O10-H20 169° | 0.115

CSCC(=O)C(=O)CC(N)=O

1: C1-S2-C3-C4 -72°; S2-C3-C4-O5 98°; C3-C4-C6-O7 -27°; C4-C6-C8-C9 163°; C6-C8-C9-N10 23°; hydrogen bond N10-H···O7 1.99 Å | 0.000
2: C1-S2-C3-C4 64°; S2-C3-C4-O5 -106°; C3-C4-C6-O7 23°; C4-C6-C8-C9 49°; C6-C8-C9-N10 -147° | 0.017
3: C1-S2-C3-C4 66°; S2-C3-C4-O5 0°; C3-C4-C6-O7 -37°; C4-C6-C8-C9 -62°; C6-C8-C9-N10 179° | 0.081
4: C1-S2-C3-C4 65°; S2-C3-C4-O5 2°; C3-C4-C6-O7 -35°; C4-C6-C8-C9 -59°; C6-C8-C9-N10 173° | 0.081

O=C/C=C/[C@H](O)C(F)(F)F

1: O1-C2-C3-C4 -179°; C3-C4-C5-O6 -8°; C4-C5-O6-H15 -61°; C4-C5-C7-F8 -54° | 0.000
2: O1-C2-C3-C4 -180°; C3-C4-C5-O6 -137°; C4-C5-O6-H15 178°; C4-C5-C7-F8 174° | 0.018
3: O1-C2-C3-C4 179°; C3-C4-C5-O6 2°; C4-C5-O6-H15 76°; C4-C5-C7-F8 -56° | 0.068
4: O1-C2-C3-C4 -179°; C3-C4-C5-O6 -121°; C4-C5-O6-H15 61°; C4-C5-C7-F8 59° | 0.069
5: O1-C2-C3-C4 -180°; C3-C4-C5-O6 122°; C4-C5-O6-H15 -58°; C4-C5-C7-F8 -57° | 0.076

O=C/C=C\[C@H](O)C(F)(F)F

1: O1-C2-C3-C4 16°; C3-C4-C5-O6 -71°; C4-C5-O6-H15 75°; C4-C5-C7-F8 62°; hydrogen bond O6-H···O1 1.97 Å | 0.000
2: O1-C2-C3-C4 0°; C3-C4-C5-O6 31°; C4-C5-O6-H15 -49°; C4-C5-C7-F8 -53°; hydrogen bond O6-H···O1 1.74 Å | 0.025
3: O1-C2-C3-C4 -9°; C3-C4-C5-O6 -144°; C4-C5-O6-H15 175°; C4-C5-C7-F8 175° | 0.065
4: O1-C2-C3-C4 -177°; C3-C4-C5-O6 11°; C4-C5-O6-H15 176°; C4-C5-C7-F8 61° | 0.105